# Vibrations (calculated, isolated molecules, harmonic)

## Cc1ccc(/N=C\C=C/c2ccc(F)cc2)cc1, C16H14FN

Harmonic vibrations (cm^-1): 20, 24, 33, 41, 63, 91, 134, 164, 202, 271, 293, 312, 346, 390, 414, 421, 423, 435, 464, 482, 519, 588, 609, 641, 655, 694, 720, 728, 752, 774, 797, 834, 836, 843, 850, 853, 869, 955, 963, 975, 981, 989, 1004, 1009, 1033, 1037, 1065, 1091, 1117, 1125, 1179, 1189, 1209, 1219, 1242, 1250, 1270, 1309, 1319, 1333, 1334, 1391, 1418, 1434, 1439, 1456, 1494, 1504, 1542, 1550, 1616, 1626, 1643, 1657, 1658, 1674, 3038, 3102, 3126, 3129, 3151, 3170, 3171, 3183, 3185, 3190, 3195, 3199, 3217, 3218
Zero-point energy: 160.3 kcal/mol
Entropy at 298.15 K (vibrations below 60 cm^-1 counted as 60): 533.2 J/(mol K)
Rotational constants (GHz): 1.589, 0.134, 0.132

## Cc1ccc(/N=C\C=C\c2ccc(F)cc2)cc1, C16H14FN

Harmonic vibrations (cm^-1): 14, 20, 24, 33, 58, 90, 136, 155, 190, 255, 278, 290, 339, 380, 395, 414, 421, 423, 458, 502, 518, 555, 574, 641, 650, 669, 718, 725, 754, 796, 826, 833, 838, 844, 854, 872, 879, 953, 959, 966, 978, 979, 1005, 1010, 1032, 1037, 1065, 1114, 1125, 1150, 1179, 1190, 1218, 1231, 1243, 1273, 1282, 1306, 1324, 1327, 1334, 1345, 1418, 1419, 1438, 1449, 1495, 1503, 1543, 1551, 1616, 1633, 1651, 1658, 1661, 1680, 3038, 3103, 3105, 3124, 3136, 3169, 3170, 3184, 3189, 3190, 3198, 3199, 3217, 3219
Zero-point energy: 160.1 kcal/mol
Entropy at 298.15 K (vibrations below 60 cm^-1 counted as 60): 538.8 J/(mol K)
Rotational constants (GHz): 0.786, 0.163, 0.141